Computed forces (±0.009 eV/Å), one bond to hydrogen stretched or pressed. Atoms in the order of the SMILES, hydrogens last

| molecule | bond | relaxed length (Å) | length (Å) | force on H, away from its neighbour (eV/Å) | energy above the relaxed shape (eV) |
| --- | --- | --- | --- | --- | --- |
| C=CC[C@H](CCF)N=O | C3–H14 | 1.09 | 1.00 | 3.67 | 0.15 |